**Geometry (calculated, isolated molecules, Å, at the energy minimum)**

48
C18H24N6
H -1.035 1.095 2.228
C -1.753 1.073 -2.830
C 5.034 -1.337 2.770
C 3.189 -0.510 0.844
C 4.461 0.062 0.892
C -2.472 -1.198 -2.581
C -3.169 1.406 0.507
H -3.404 0.480 -0.010
H -3.976 2.114 0.326
H -2.603 0.320 -4.637
C -0.929 -0.874 1.330
H -0.980 -2.151 3.047
H -1.485 3.192 1.679
H 1.839 -1.902 1.775
H 1.575 -1.950 -0.460
C -2.125 1.135 -4.117
C -0.489 0.532 1.471
C 0.446 -0.450 -1.644
H 6.369 0.077 1.860
N 2.285 -0.035 -0.133
C 5.381 -0.361 1.840
H 3.477 -2.639 3.470
C 3.759 -1.890 2.743
H -3.434 -0.968 -3.036
H 0.761 0.452 -2.165
N -1.956 0.007 -1.960
N -1.063 -1.997 2.058
N -1.406 -3.041 1.263
H 0.575 0.598 1.701
H -2.613 -1.974 -1.838
H -1.964 2.052 -4.660
H 0.071 1.675 -0.297
C -1.651 3.250 0.592
H -1.810 -1.579 -3.370
H -2.493 3.919 0.422
H 4.710 0.829 0.172
H -3.131 1.213 1.590
C 2.836 -1.480 1.786
H 0.282 -1.241 -2.378
N -1.469 -2.599 0.036
C -1.199 -1.264 0.054
C -0.919 -0.174 -0.947
H 5.748 -1.657 3.515
N -1.938 1.967 -0.020
C 1.509 -0.881 -0.689
H -1.288 1.930 -2.367
C -0.786 1.085 0.028
H -0.764 3.688 0.136

Structure: C=CN(C)[C@]1(C/C=N/c2ccccc2)c2nn[nH]c2C[C@@H]1N(C)C

48
C18H24N6
C 1.832 3.025 -2.928
H 3.219 0.816 -0.040
H -1.046 1.171 3.518
H 1.319 -2.757 0.526
H 2.068 -1.070 -0.980
H -1.300 -0.067 -0.054
C 0.984 -1.003 -0.779
C 1.084 0.425 1.084
H 1.413 -3.232 -2.185
N 1.387 1.278 2.095
N -1.957 2.122 1.255
H -0.081 -3.450 -1.246
C -1.848 0.573 3.107
C 1.079 2.307 -2.076
H 0.006 2.376 -2.161
C -2.416 0.946 1.889
H 1.424 -1.434 3.571
N 0.228 -1.478 -1.925
H 3.444 0.948 -1.798
C 0.716 0.518 -0.373
N 1.351 -0.739 2.850
C -0.793 0.790 -0.490
C 1.062 -0.851 1.544
H 1.337 3.663 -3.642
H -3.919 0.507 0.425
H -0.166 -3.220 -2.987
N 1.555 0.564 3.176
C 0.717 -1.851 0.502
C 0.687 -0.841 -3.153
H 2.910 3.012 -2.923
H -3.718 -2.184 3.761
H -0.912 2.994 -0.213
C -3.933 -0.924 2.034
H -0.337 -2.132 0.562
H 1.751 -1.046 -3.346
C -1.238 2.046 0.207
H 0.556 0.235 -3.115
N 1.540 1.496 -1.067
C -3.354 -1.312 3.238
H -4.750 -1.497 1.616
H 0.107 -1.226 -3.990
C -3.469 0.200 1.360
H -1.865 -0.840 4.713
C 0.362 -2.920 -2.085
C 2.974 1.404 -0.920
H 3.392 2.403 -0.791
C -2.312 -0.557 3.769
H -1.091 0.812 -1.539

Structure: C=CN(C)[C@]1(C/C=N\c2ccccc2)c2nn[nH]c2C[C@H]1N(C)C

48
C18H24N6
C -2.853 0.013 0.080
C 1.290 1.043 2.943
H 0.401 1.645 3.078
C 2.171 -1.301 -2.775
H 4.668 1.299 2.781
H 0.885 2.877 -0.149
H -0.149 -2.687 0.133
H 0.357 3.580 -1.683
H 0.079 -3.105 -2.229
N -4.124 -0.412 0.165
H -1.679 0.796 -2.672
H 1.534 0.175 -1.430
H -1.540 -2.419 -2.482
H -1.081 2.397 -3.109
H 0.201 0.886 0.491
N -0.100 -1.008 -1.931
C -0.719 -0.760 -0.633
H 2.195 -2.200 2.569
C 0.041 2.981 -0.831
N -4.262 -1.619 -0.437
H 3.174 -0.905 -2.795
N -0.374 1.674 -1.300
H -1.616 -1.927 1.953
C 2.300 -1.127 2.661
H 1.957 -2.161 -3.390
N -3.088 -1.975 -0.883
C -1.973 1.100 0.571
H -4.936 0.020 0.570
H 2.641 2.700 3.039
H 4.438 -1.157 2.563
H -1.834 1.038 1.651
C -0.638 0.771 -0.196
H -0.756 3.536 -0.310
N -0.135 -0.906 2.835
C 3.558 -0.536 2.662
C -0.623 -1.500 1.817
H -0.259 -2.134 -3.666
C -2.208 -0.977 -0.594
C -0.479 -2.237 -2.604
H -2.324 2.104 0.332
C 1.157 -0.337 2.784
C 2.549 1.629 2.927
H -2.351 2.247 -1.888
C 1.251 -0.687 -2.016
C -0.030 -1.646 0.446
H 1.032 -1.409 0.449
C 3.689 0.843 2.785
C -1.436 1.781 -2.284

Structure: C=CN(C)[C@]1(C/C=N\c2ccccc2)c2nn[nH]c2C[C@@H]1N(C)C